Conformers (calculated, gas phase, atoms numbered as in the SMILES, hydrogens last, from a machine-learned potential, ±0.4 kJ/mol):

**OCc1cc(Br)on1**

conformer: shape | relative energy (kJ/mol)
1: H9-O1-C2-C3 64°; O1-C2-C3-C4 56° | 0.0
2: H9-O1-C2-C3 -180°; O1-C2-C3-C4 0° | 5.5

**OCc1cc(C(F)(F)F)on1**

1: H12-O1-C2-C3 68°; O1-C2-C3-C4 55°; C4-C5-C6-F7 0° | 0.0
2: H12-O1-C2-C3 176°; O1-C2-C3-C4 -37°; C4-C5-C6-F7 121° | 3.4
3: H12-O1-C2-C3 180°; O1-C2-C3-C4 1°; C4-C5-C6-F7 119° | 4.4

**OCc1cc(F)on1**

1: H9-O1-C2-C3 66°; O1-C2-C3-C4 56° | 0.0
2: H9-O1-C2-C3 -179°; O1-C2-C3-C4 0° | 5.9